## Isomers (computed, gas phase, 298.15 K)

### C6H14N2O2 (±1.9 kJ/mol)

isomer	relative enthalpy (kJ/mol)
CC(C)CNC(=O)OCN	0
CC(C)COC(=O)NCN	11
CCCOC(=O)NCCN	28
CCCNC(=O)OCCN	33
CCOC(=O)NCN(C)C	65
CC(=O)NCOCN(C)C	112

### C9H8OS (±0.9 kJ/mol)

isomer	relative enthalpy (kJ/mol)
C=C/C=C/C(=O)c1cccs1	0
C=C/C=C\C(=O)c1cccs1	8

### C4H10O3S (±1.5 kJ/mol)

isomer	relative enthalpy (kJ/mol)
OCC[C@H](O)[C@@H](O)S	0
C[S@](=O)C[C@H](O)CO	51
COC[C@](O)(S)OC	65
C[S@](=O)C(CO)CO	70
CO[C@H](O)C[S@](C)=O	70